# Conformers (calculated, gas phase, atoms numbered as in the SMILES, hydrogens last, from a machine-learned potential, ±0.4 kJ/mol)

## CP(C)/C=C/CCl

| conformer | shape | ΔE (kJ/mol) |
| --- | --- | --- |
| 1 | C1-P2-C4-C5 132°; C4-C5-C6-Cl7 -119° | 0.0 |
| 2 | C1-P2-C4-C5 -48°; C4-C5-C6-Cl7 120° | 11.7 |
| 3 | C1-P2-C4-C5 -50°; C4-C5-C6-Cl7 0° | 15.0 |

## CP(C)/C=C\CCl

| conformer | shape | ΔE (kJ/mol) |
| --- | --- | --- |
| 1 | C1-P2-C4-C5 -133°; C4-C5-C6-Cl7 -118° | 0.0 |
| 2 | C1-P2-C4-C5 48°; C4-C5-C6-Cl7 -113° | 21.1 |

## CCCOC(=O)CC(=O)O

| conformer | shape | ΔE (kJ/mol) |
| --- | --- | --- |
| 1 | C1-C2-C3-O4 -60°; C2-C3-O4-C5 -81°; C3-O4-C5-O6 -5°; O4-C5-C7-C8 -79°; C5-C7-C8-O9 -2° | 0.0 |
| 2 | C1-C2-C3-O4 -177°; C2-C3-O4-C5 -82°; C3-O4-C5-O6 -6°; O4-C5-C7-C8 -80°; C5-C7-C8-O9 -3° | 1.7 |
| 3 | C1-C2-C3-O4 65°; C2-C3-O4-C5 -171°; C3-O4-C5-O6 -4°; O4-C5-C7-C8 -75°; C5-C7-C8-O9 -5° | 1.7 |
| 4 | C1-C2-C3-O4 -63°; C2-C3-O4-C5 -179°; C3-O4-C5-O6 -4°; O4-C5-C7-C8 -78°; C5-C7-C8-O9 -6° | 2.4 |
| 5 | C1-C2-C3-O4 180°; C2-C3-O4-C5 -176°; C3-O4-C5-O6 -4°; O4-C5-C7-C8 -79°; C5-C7-C8-O9 -4° | 2.8 |

## C/C=C\[C@H](C=O)CC

| conformer | shape | ΔE (kJ/mol) |
| --- | --- | --- |
| 1 | C2-C3-C4-C5 -113°; C3-C4-C5-O6 -118°; C3-C4-C7-C8 -66° | 0.0 |
| 2 | C2-C3-C4-C5 -103°; C3-C4-C5-O6 -110°; C3-C4-C7-C8 -170° | 0.7 |
| 3 | C2-C3-C4-C5 -138°; C3-C4-C5-O6 -7°; C3-C4-C7-C8 -68° | 2.3 |
| 4 | C2-C3-C4-C5 -122°; C3-C4-C5-O6 -133°; C3-C4-C7-C8 52° | 4.6 |
| 5 | C2-C3-C4-C5 57°; C3-C4-C5-O6 -123°; C3-C4-C7-C8 -164° | 5.9 |